Calculated effects of one substituent (isolated molecules, 298.15 K, from a machine-learned potential, ±2 kJ/mol)

**Deprotonation enthalpy**

substituent,molecule,product,deprotonation enthalpy (kJ/mol)
nitro,O=C1CC([N+](=O)[O-])CCN1F,O=C1[CH-]C([N+](=O)[O-])CCN1F,1449
methylsulfonyl,CS(=O)(=O)C1CCN(F)C(=O)C1,CS(=O)(=O)C1[CH-]C(=O)N(F)CC1,1459
cyano,N#CC1CCN(F)C(=O)C1,N#CC1[CH-]C(=O)N(F)CC1,1472
fluoro,O=C1CC(F)CCN1F,O=C1[CH-]C(F)CCN1F,1476
carbamoyl,NC(=O)C1CCN(F)C(=O)C1,NC(=O)C1[CH-]C(=O)N(F)CC1,1477
acetoxy,CC(=O)OC1CCN(F)C(=O)C1,CC(=O)OC1[CH-]C(=O)N(F)CC1,1477
formyl,O=CC1CCN(F)C(=O)C1,O=CC1[CH-]C(=O)N(F)CC1,1479
acetamido,CC(=O)NC1CCN(F)C(=O)C1,CC(=O)NC1[CH-]C(=O)N(F)CC1,1480
trifluoromethyl,O=C1CC(C(F)(F)F)CCN1F,O=C1[CH-]C(C(F)(F)F)CCN1F,1484
mercapto,O=C1CC(S)CCN1F,O=C1[CH-]C(S)CCN1F,1486
hydroxy,O=C1CC(O)CCN1F,O=C1[CH-]C(O)CCN1F,1486
methylthio,CSC1CCN(F)C(=O)C1,CSC1[CH-]C(=O)N(F)CC1,1490
acetyl,CC(=O)C1CCN(F)C(=O)C1,CC(=O)C1[CH-]C(=O)N(F)CC1,1492
carboxy,O=C(O)C1CCN(F)C(=O)C1,O=C(O)C1[CH-]C(=O)N(F)CC1,1496
hydroxymethyl,O=C1CC(CO)CCN1F,O=C1[CH-]C(CO)CCN1F,1496
methoxy,COC1CCN(F)C(=O)C1,COC1[CH-]C(=O)N(F)CC1,1498
methoxycarbonyl,COC(=O)C1CCN(F)C(=O)C1,COC(=O)C1[CH-]C(=O)N(F)CC1,1501
phenyl,O=C1CC(c2ccccc2)CCN1F,O=C1[CH-]C(c2ccccc2)CCN1F,1507
dimethylamino,CN(C)C1CCN(F)C(=O)C1,CN(C)C1[CH-]C(=O)N(F)CC1,1509
ethynyl,C#CC1CCN(F)C(=O)C1,C#CC1[CH-]C(=O)N(F)CC1,1509
amino,NC1CCN(F)C(=O)C1,NC1[CH-]C(=O)N(F)CC1,1513
aminomethyl,NCC1CCN(F)C(=O)C1,NCC1[CH-]C(=O)N(F)CC1,1513
benzyl,O=C1CC(Cc2ccccc2)CCN1F,O=C1[CH-]C(Cc2ccccc2)CCN1F,1515
tert-butyl,CC(C)(C)C1CCN(F)C(=O)C1,CC(C)(C)C1[CH-]C(=O)N(F)CC1,1517
vinyl,C=CC1CCN(F)C(=O)C1,C=CC1[CH-]C(=O)N(F)CC1,1518
isopropyl,CC(C)C1CCN(F)C(=O)C1,CC(C)C1[CH-]C(=O)N(F)CC1,1521
ethyl,CCC1CCN(F)C(=O)C1,CCC1[CH-]C(=O)N(F)CC1,1523
cyclopropyl,O=C1CC(C2CC2)CCN1F,O=C1[CH-]C(C2CC2)CCN1F,1523
methyl,CC1CCN(F)C(=O)C1,CC1[CH-]C(=O)N(F)CC1,1525
H,O=C1CCCCN1F,O=C1[CH-]CCCN1F,1542

substituent,molecule,product,deprotonation enthalpy (kJ/mol)
nitro,O=C(O)N1CCC([N+](=O)[O-])CC1,O=C(O)N1CC[C-]([N+](=O)[O-])CC1,1463
formyl,O=CC1CCN(C(=O)O)CC1,O=C[C-]1CCN(C(=O)O)CC1,1487
acetyl,CC(=O)C1CCN(C(=O)O)CC1,CC(=O)[C-]1CCN(C(=O)O)CC1,1506
carboxy,O=C(O)C1CCN(C(=O)O)CC1,O=C(O)[C-]1CCN(C(=O)O)CC1,1508
methylsulfonyl,CS(=O)(=O)C1CCN(C(=O)O)CC1,CS(=O)(=O)[C-]1CCN(C(=O)O)CC1,1510
methoxycarbonyl,COC(=O)C1CCN(C(=O)O)CC1,COC(=O)[C-]1CCN(C(=O)O)CC1,1521
cyano,N#CC1CCN(C(=O)O)CC1,N#C[C-]1CCN(C(=O)O)CC1,1533
carbamoyl,NC(=O)C1CCN(C(=O)O)CC1,NC(=O)[C-]1CCN(C(=O)O)CC1,1535

**Proton affinity**

substituent,molecule,product,proton affinity (kJ/mol)
cyano,N#CN1CC(S)CC1=O,N#CN1CC(S)CC1=[OH+],804
trifluoromethyl,O=C1CC(S)CN1C(F)(F)F,[OH+]=C1CC(S)CN1C(F)(F)F,836
nitro,O=C1CC(S)CN1[N+](=O)[O-],O=[N+]([O-])N1CC(S)CC1=[OH+],837
fluoro,O=C1CC(S)CN1F,[OH+]=C1CC(S)CN1F,845
formyl,O=CN1CC(S)CC1=O,O=CN1CC(S)CC1=[OH+],848
carboxy,O=C(O)N1CC(S)CC1=O,O=C(O)N1CC(S)CC1=[OH+],857
chloro,O=C1CC(S)CN1Cl,[OH+]=C1CC(S)CN1Cl,861
ethynyl,C#CN1CC(S)CC1=O,C#CN1CC(S)CC1=[OH+],867
bromo,O=C1CC(S)CN1Br,[OH+]=C1CC(S)CN1Br,869
methylsulfonyl,CS(=O)(=O)N1CC(S)CC1=O,CS(=O)(=O)N1CC(S)CC1=[OH+],869
carbamoyl,NC(=O)N1CC(S)CC1=O,NC(=O)N1CC(S)CC1=[OH+],870
hydroxy,O=C1CC(S)CN1O,ON1CC(S)CC1=[OH+],872
mercapto,O=C1CC(S)CN1S,[OH+]=C1CC(S)CN1S,876
acetyl,CC(=O)N1CC(S)CC1=O,CC(=O)N1CC(S)CC1=[OH+],878
H,O=C1CC(S)CN1,[OH+]=C1CC(S)CN1,880
vinyl,C=CN1CC(S)CC1=O,C=CN1CC(S)CC1=[OH+],882
acetoxy,CC(=O)ON1CC(S)CC1=O,CC(=O)ON1CC(S)CC1=[OH+],882
hydroxymethyl,O=C1CC(S)CN1CO,OCN1CC(S)CC1=[OH+],891
methoxy,CON1CC(S)CC1=O,CON1CC(S)CC1=[OH+],894
acetamido,CC(=O)NN1CC(S)CC1=O,CC(=O)NN1CC(S)CC1=[OH+],895
amino,NN1CC(S)CC1=O,NN1CC(S)CC1=[OH+],895
methoxycarbonyl,COC(=O)N1CC(S)CC1=O,COC(=O)N1CC(S)CC1=[OH+],897
methylthio,CSN1CC(S)CC1=O,CSN1CC(S)CC1=[OH+],899
methyl,CN1CC(S)CC1=O,CN1CC(S)CC1=[OH+],900
phenyl,O=C1CC(S)CN1c1ccccc1,[OH+]=C1CC(S)CN1c1ccccc1,901
ethyl,CCN1CC(S)CC1=O,CCN1CC(S)CC1=[OH+],907
cyclopropyl,O=C1CC(S)CN1C1CC1,[OH+]=C1CC(S)CN1C1CC1,910
isopropyl,CC(C)N1CC(S)CC1=O,CC(C)N1CC(S)CC1=[OH+],913
tert-butyl,CC(C)(C)N1CC(S)CC1=O,CC(C)(C)N1CC(S)CC1=[OH+],913
benzyl,O=C1CC(S)CN1Cc1ccccc1,[OH+]=C1CC(S)CN1Cc1ccccc1,914
dimethylamino,CN(C)N1CC(S)CC1=O,CN(C)N1CC(S)CC1=[OH+],927
aminomethyl,NCN1CC(S)CC1=O,NCN1CC(S)CC1=[OH+],930